## Reaction energies, calculated (isolated molecules, 298.15 K, machine-learned potential, ±0.6 kcal/mol)

reaction                                             type                                          ΔH (kcal/mol)  ΔG (kcal/mol)
O=C=CC=CCCl + [H][H] → O=C=CCCCCl                    hydrogenation of the C=C bond                 -26.1          -17.1
NNc1scnc1O + ClCl → NNc1sc(Cl)nc1O + Cl              chlorination of the aromatic ring             -26.7          -26.2
ON=C(O)n1ncnn1 + ClCl → ON=C(O)n1nnc(Cl)n1 + Cl      chlorination of the aromatic ring             -24.5          -23.9
C#CCC(C)C(C)C + C → C#CCC(C)C + CCC                  exchange of groups with methane               2.8            0.9
C#CS(C)=O + [H][H] → C=CS(C)=O                       hydrogenation of the C#C bond to C=C          -48.8          -39.5
CC1CCCC(CO)O1 → C=C1CCCC(C)O1 + O                    loss of water                                 8.6            -2.8
Oc1nc(Cl)co1 + ClCl → Oc1nc(Cl)c(Cl)o1 + Cl          chlorination of the aromatic ring             -24.3          -23.9
CC1CCC(C=NO)S1 + ClCl → CC1SC(C=NO)CC1Cl + Cl        chlorination of a saturated carbon            -29.7          -28.9
FC(F)(F)CNCCl + ClCl → FC(F)(F)C(Cl)NCCl + Cl        chlorination of a saturated carbon            -25.3          -24.6
CS(=O)(=O)c1cnon1 + ClCl → O=S(=O)(CCl)c1cnon1 + Cl  chlorination of a saturated carbon            -21.7          -21.2
SC1C=CCCC1 + Br → SC1CCCC(Br)C1                      addition of hydrogen bromide to the C=C bond  -18.2          -7.3
C#CCC(O)CCN → C#CC=CCCN + O                          loss of water                                 10.4           -1.7